Calculated enthalpies of isomers (isolated molecules, 298.15 K)

C5H7BrO2S (±0.008 eV)

| isomer | relative enthalpy (eV) |
| --- | --- |
| CSCOC(=O)/C=C/Br | 0.000 |
| CSCOC(=O)/C=C\Br | 0.097 |

C9H7BrOS (±0.01 eV)

| isomer | relative enthalpy (eV) |
| --- | --- |
| C=C/C=C(\Br)C(=O)c1cccs1 | 0.000 |
| C=C/C=C(/Br)C(=O)c1cccs1 | 0.051 |

C8H11F3N2O3 (±0.03 eV)

| isomer | relative enthalpy (eV) |
| --- | --- |
| CC(=O)NC[C@@H](C=O)C(=O)NCC(F)(F)F | 0.000 |
| O=C(O)N1CN[C@@H]2CC[C@@H]2[C@H]1OC(F)(F)F | 0.869 |

C10H14O2 (±0.02 eV)

| isomer | relative enthalpy (eV) |
| --- | --- |
| CC(C)(C)c1ccc(O)cc1O | 0.000 |
| OC[C@@H](O)CCc1ccccc1 | 0.279 |
| O=C(O)C/C=C/C=C/C1CCC1 | 1.316 |
| C=CCC[C@@H](CO)c1ccco1 | 1.565 |
| C=C[C@@H](C=O)C[C@H](C=C)C(C)=O | 1.685 |
| OCC/C=C/C=C/C=C/[C@@H]1CO1 | 2.991 |